Bond dissociation enthalpies, computed (gas phase, 298.15 K, ±0.5 kcal/mol)

**CC#CC=C=COC(F)(F)F**

bond: radicals formed | bond dissociation enthalpy (kcal/mol)
C-C: [CH3] (methyl radical) + [C]#CC=C=COC(F)(F)F | 125.6
C-C: [C]#CC + [CH]=C=COC(F)(F)F | 113.2
C-O: [CH]=C=CC#CC + [O]C(F)(F)F | 77.8
C-O: CC#CC=C=C[O] + F[C](F)F | 80.2
C-F: CC#CC=C=CO[C](F)F + [F] (fluorine atom) | 127.2
C-H: [CH2]C#CC=C=COC(F)(F)F + [H] (hydrogen atom) | 88.2
C-H: CC#C[C]=C=COC(F)(F)F + [H] (hydrogen atom) | 80.5
C-H: CC#CC=C=[C]OC(F)(F)F + [H] (hydrogen atom) | 94.1

**CC(=O)C=C=CC(F)(F)F**

C-C: [CH3] (methyl radical) + O=[C]C=C=CC(F)(F)F | 87.4
C-C: C[C]=O (acetyl radical) + [CH]=C=CC(F)(F)F | 75.9
C-C: [CH]=C=CC(C)=O + F[C](F)F | 83.8
C-F: CC(=O)C=C=C[C](F)F + [F] (fluorine atom) | 118.5
C-H: [CH2]C(=O)C=C=CC(F)(F)F + [H] (hydrogen atom) | 96.6
C-H: CC(=O)[C]=C=CC(F)(F)F + [H] (hydrogen atom) | 93.2
C-H: CC(=O)C=C=[C]C(F)(F)F + [H] (hydrogen atom) | 93.4

**CC(=O)C=C=CN(C)C**

C-C: [CH3] (methyl radical) + CN(C)C=C=C[C]=O | 86.1
C-C: C[C]=O (acetyl radical) + [CH]=C=CN(C)C | 71.2
C-N: [CH]=C=CC(C)=O + C[N]C | 70.3
C-N: C[N]C=C=CC(C)=O + [CH3] (methyl radical) | 70.7
C-H: [CH2]C(=O)C=C=CN(C)C + [H] (hydrogen atom) | 96.3
C-H: CC(=O)[C]=C=CN(C)C + [H] (hydrogen atom) | 83.7
C-H: CC(=O)C=C=[C]N(C)C + [H] (hydrogen atom) | 85.5
C-H: [CH2]N(C)C=C=CC(C)=O + [H] (hydrogen atom) | 92.0

**CC(=O)C=C=Cc1ccco1**

C-C: [CH3] (methyl radical) + O=[C]C=C=Cc1ccco1 | 86.7
C-C: C[C]=O (acetyl radical) + [CH]=C=Cc1ccco1 | 67.4
C-C: [CH]=C=CC(C)=O + [c]1ccco1 | 102.1
C-H: [CH2]C(=O)C=C=Cc1ccco1 + [H] (hydrogen atom) | 96.6
C-H: CC(=O)[C]=C=Cc1ccco1 + [H] (hydrogen atom) | 83.3
C-H: CC(=O)C=C=[C]c1ccco1 + [H] (hydrogen atom) | 84.0
C-H: CC(=O)C=C=Cc1[c]cco1 + [H] (hydrogen atom) | 120.2
C-H: CC(=O)C=C=Cc1c[c]co1 + [H] (hydrogen atom) | 120.1
C-H: CC(=O)C=C=Cc1cc[c]o1 + [H] (hydrogen atom) | 120.2

**CC(=O)CC=C=Cc1ccco1**

C-C: [CH3] (methyl radical) + O=[C]CC=C=Cc1ccco1 | 85.3
C-C: C[C]=O (acetyl radical) + [CH2]C=C=Cc1ccco1 | 71.2
C-C: [CH2]C(C)=O + [CH]=C=Cc1ccco1 | 65.7
C-C: [CH]=C=CCC(C)=O + [c]1ccco1 | 104.2
C-H: [CH2]C(=O)CC=C=Cc1ccco1 + [H] (hydrogen atom) | 96.0
C-H: CC(=O)[CH]C=C=Cc1ccco1 + [H] (hydrogen atom) | 82.5
C-H: CC(=O)C[C]=C=Cc1ccco1 + [H] (hydrogen atom) | 80.6
C-H: CC(=O)CC=C=[C]c1ccco1 + [H] (hydrogen atom) | 86.4
C-H: CC(=O)CC=C=Cc1[c]cco1 + [H] (hydrogen atom) | 120.2
C-H: CC(=O)CC=C=Cc1c[c]co1 + [H] (hydrogen atom) | 120.0
C-H: CC(=O)CC=C=Cc1cc[c]o1 + [H] (hydrogen atom) | 120.1

**CC(=O)NC=C=CC(N)=O**

C-C: [CH3] (methyl radical) + NC(=O)C=C=CN[C]=O | 90.1
C-N: C[C]=O (acetyl radical) + [NH]C=C=CC(N)=O | 84.0
C-N: CC([NH])=O + [CH]=C=CC(N)=O | 84.7
C-C: [CH]=C=CNC(C)=O + N[C]=O | 74.5
C-N: CC(=O)NC=C=C[C]=O + [NH2] (amino radical) | 100.4
C-H: [CH2]C(=O)NC=C=CC(N)=O + [H] (hydrogen atom) | 98.2
N-H: CC(=O)[N]C=C=CC(N)=O + [H] (hydrogen atom) | 93.8
C-H: CC(=O)N[C]=C=CC(N)=O + [H] (hydrogen atom) | 89.5
C-H: CC(=O)NC=C=[C]C(N)=O + [H] (hydrogen atom) | 90.4
N-H: CC(=O)NC=C=CC([NH])=O + [H] (hydrogen atom) | 112.9

**CC(=O)NC=C=CC=O**

C-C: [CH3] (methyl radical) + O=[C]NC=C=CC=O | 89.8
C-N: C[C]=O (acetyl radical) + [NH]C=C=CC=O | 83.7
C-N: CC([NH])=O + [CH]=C=CC=O | 83.5
C-C: [CH]=C=CNC(C)=O + [CH]=O (formyl radical) | 71.3
C-H: [CH2]C(=O)NC=C=CC=O + [H] (hydrogen atom) | 98.1
N-H: CC(=O)[N]C=C=CC=O + [H] (hydrogen atom) | 96.5
C-H: CC(=O)N[C]=C=CC=O + [H] (hydrogen atom) | 87.9
C-H: CC(=O)NC=C=[C]C=O + [H] (hydrogen atom) | 86.3
C-H: CC(=O)NC=C=C[C]=O + [H] (hydrogen atom) | 91.6

**CC(=O)NC=C=CCO**

C-C: [CH3] (methyl radical) + O=[C]NC=C=CCO | 89.4
C-N: C[C]=O (acetyl radical) + [NH]C=C=CCO | 84.0
C-N: CC([NH])=O + [CH]=C=CCO | 87.0
C-C: [CH]=C=CNC(C)=O + [CH2]O | 73.0
C-O: [CH2]C=C=CNC(C)=O + [OH] (hydroxyl radical) | 81.9
C-H: [CH2]C(=O)NC=C=CCO + [H] (hydrogen atom) | 99.1
N-H: CC(=O)[N]C=C=CCO + [H] (hydrogen atom) | 93.0
C-H: CC(=O)N[C]=C=CCO + [H] (hydrogen atom) | 94.1
C-H: CC(=O)NC=C=[C]CO + [H] (hydrogen atom) | 86.2
C-H: CC(=O)NC=C=C[CH]O + [H] (hydrogen atom) | 79.2
O-H: CC(=O)NC=C=CC[O] + [H] (hydrogen atom) | 106.5